# Enthalpies of isomers, computed (gas phase, 298.15 K)

## C14H14N4O (±1.2 kJ/mol)

| isomer | relative enthalpy (kJ/mol) |
| --- | --- |
| C(=N\c1cnccn1)/[C@@]12CCCC[C@@H]1c1nocc12 | 0.0 |
| C(=N/c1cnccn1)/[C@@]12CCCC[C@@H]1c1nocc12 | 8.4 |
| C(=N\c1cnccn1)/[C@@]12CCCC[C@H]1c1nocc12 | 53.1 |
| C(=N/c1cnccn1)/[C@@]12CCCC[C@H]1c1nocc12 | 70.5 |

## C14H23N5O4 (±1.4 kJ/mol)

| isomer | relative enthalpy (kJ/mol) |
| --- | --- |
| C[C@@](CC(=O)Oc1nnon1)(NC(=O)CN)[C@H]1CC[C@H](C)CC1 | 0.0 |
| C[C@@](CC(=O)Oc1nnon1)(NC(=O)CN)[C@H]1CC[C@@H](C)CC1 | 27.1 |

## C12H12N4 (±1.1 kJ/mol)

| isomer | relative enthalpy (kJ/mol) |
| --- | --- |
| N#C/C(=C/c1[nH]ccc1C#N)[C@@H]1CCCN1 | 0.0 |
| N#C/C(=C\c1[nH]ccc1C#N)[C@@H]1CCCN1 | 1.3 |

## C12H14O2 (±1 kJ/mol)

| isomer | relative enthalpy (kJ/mol) |
| --- | --- |
| C=C(C)[C@@H]1O[C@H]1c1ccc(OC)cc1 | 0.0 |
| C=C(C)[C@@H]1O[C@@H]1c1ccc(OC)cc1 | 3.6 |

## C10H12N2O (±1 kJ/mol)

| isomer | relative enthalpy (kJ/mol) |
| --- | --- |
| NC/C=N/C(=O)Cc1ccccc1 | 0.0 |
| NC/C=N\C(=O)Cc1ccccc1 | 0.8 |

## C6H10ClN (±0.8 kJ/mol)

| isomer | relative enthalpy (kJ/mol) |
| --- | --- |
| C=C(/C=C/CCl)CN | 0.0 |
| C=C(/C=C\CCl)CN | 11.9 |

## C4H9OP (±0.7 kJ/mol)

| isomer | relative enthalpy (kJ/mol) |
| --- | --- |
| OCC/C=C/P | 0.0 |
| OCC/C=C\P | 2.2 |

## C7H12O2S (±1.9 kJ/mol)

| isomer | relative enthalpy (kJ/mol) |
| --- | --- |
| CC(C)COC(=O)/C=C\S | 0.0 |
| CC(=O)[C@@H]1CCC[C@H](S)O1 | 13.7 |
| C[S@@](=O)C=C=CCCCO | 229.9 |
| C[S@@](=O)CO/C=C\C1CC1 | 260.3 |